Calculated enthalpies of isomers (isolated molecules, 298.15 K):

**C16H22 (±3 kJ/mol)**

{"isomer": "CC(C)(C)[C@H]1C=CCC[C@@H]1c1ccccc1", "enthalpy_above_the_lowest_of_these_kj_per_mol": 0.0}
{"isomer": "CC(C)(C)[C@H]1CCC=C1Cc1ccccc1", "enthalpy_above_the_lowest_of_these_kj_per_mol": 2.0}
{"isomer": "c1ccc(C[C@@H]2CC[C@@H](C3CC3)CC2)cc1", "enthalpy_above_the_lowest_of_these_kj_per_mol": 25.9}
{"isomer": "C#C[C@](C)(CC(C)(C)C)c1cccc(C)c1", "enthalpy_above_the_lowest_of_these_kj_per_mol": 124.0}

**C13H19FN4O4S (±1.4 kJ/mol)**

{"isomer": "CCO[C@]1(S(=O)(=O)N[C@H]2Cc3nc(F)cnc32)CC[C@@H](OC)N1", "enthalpy_above_the_lowest_of_these_kj_per_mol": 0.0}
{"isomer": "CCO[C@]1(S(=O)(=O)N[C@@H]2Cc3nc(F)cnc32)CC[C@H](OC)N1", "enthalpy_above_the_lowest_of_these_kj_per_mol": 5.6}
{"isomer": "CCO[C@]1(S(=O)(=O)N[C@H]2Cc3nc(F)cnc32)CC[C@H](OC)N1", "enthalpy_above_the_lowest_of_these_kj_per_mol": 6.6}
{"isomer": "CCO[C@]1(S(=O)(=O)N[C@@H]2Cc3nc(F)cnc32)CC[C@@H](OC)N1", "enthalpy_above_the_lowest_of_these_kj_per_mol": 8.5}

**C13H27N (±3 kJ/mol)**

{"isomer": "CC(C)(C)[C@H]1CCC[C@@H](C(C)(C)C)N1", "enthalpy_above_the_lowest_of_these_kj_per_mol": 0.0}
{"isomer": "C[C@H](CN)[C@H]1CCCC[C@@H]1C(C)(C)C", "enthalpy_above_the_lowest_of_these_kj_per_mol": 33.1}
{"isomer": "CC(C)(C)C1CCN(C(C)(C)C)CC1", "enthalpy_above_the_lowest_of_these_kj_per_mol": 34.4}
{"isomer": "CN[C@@H]1CCC[C@H](C(C)(C)C)CCC1", "enthalpy_above_the_lowest_of_these_kj_per_mol": 71.4}